# Calculated effects of one substituent (isolated molecules, 298.15 K, from a machine-learned potential, ±0.02 eV)

## Bond dissociation enthalpy

| substituent | molecule | product | bond dissociation enthalpy (eV) |
| --- | --- | --- | --- |
| dimethylamino | CN(C)CNC(=O)c1ccccc1 | CN(C)CNC(=O)c1c[c]ccc1 + [H] | 4.890 |
| methoxycarbonyl | COC(=O)CNC(=O)c1ccccc1 | COC(=O)CNC(=O)c1c[c]ccc1 + [H] | 4.891 |
| methoxy | COCNC(=O)c1ccccc1 | COCNC(=O)c1c[c]ccc1 + [H] | 4.894 |
| mercapto | O=C(NCS)c1ccccc1 | O=C(NCS)c1c[c]ccc1 + [H] | 4.896 |
| hydroxymethyl | O=C(NCCO)c1ccccc1 | O=C(NCCO)c1c[c]ccc1 + [H] | 4.900 |
| chloro | O=C(NCCl)c1ccccc1 | O=C(NCCl)c1c[c]ccc1 + [H] | 4.900 |
| trifluoromethyl | O=C(NCC(F)(F)F)c1ccccc1 | O=C(NCC(F)(F)F)c1c[c]ccc1 + [H] | 4.900 |
| nitro | O=C(NC[N+](=O)[O-])c1ccccc1 | O=C(NC[N+](=O)[O-])c1c[c]ccc1 + [H] | 4.905 |

## Deprotonation enthalpy

| substituent | molecule | product | deprotonation enthalpy (eV) |
| --- | --- | --- | --- |
| cyano | CC(=O)Nc1ccc(C#N)[nH]1 | CC(=O)Nc1ccc(C#N)[n-]1 | 14.359 |
| carbamoyl | CC(=O)Nc1ccc(C(N)=O)[nH]1 | CC(=O)Nc1ccc(C(N)=O)[n-]1 | 14.539 |
| trifluoromethyl | CC(=O)Nc1ccc(C(F)(F)F)[nH]1 | CC(=O)Nc1ccc(C(F)(F)F)[n-]1 | 14.610 |
| acetoxy | CC(=O)Nc1ccc(OC(C)=O)[nH]1 | CC(=O)Nc1ccc(OC(C)=O)[n-]1 | 14.705 |
| chloro | CC(=O)Nc1ccc(Cl)[nH]1 | CC(=O)Nc1ccc(Cl)[n-]1 | 14.707 |
| mercapto | CC(=O)Nc1ccc(S)[nH]1 | CC(=O)Nc1ccc(S)[n-]1 | 14.926 |
| benzyl | CC(=O)Nc1ccc(Cc2ccccc2)[nH]1 | CC(=O)Nc1ccc(Cc2ccccc2)[n-]1 | 14.979 |
| isopropyl | CC(=O)Nc1ccc(C(C)C)[nH]1 | CC(=O)Nc1ccc(C(C)C)[n-]1 | 15.026 |

| substituent | molecule | product | deprotonation enthalpy (eV) |
| --- | --- | --- | --- |
| trifluoromethoxy | O=C(NCCO)NOC(F)(F)F | O=C([N-]OC(F)(F)F)NCCO | 14.361 |
| carboxymethyl | O=C(O)CNC(=O)NCCO | O=C(O)C[N-]C(=O)NCCO | 14.561 |
| carboxy | O=C(O)NC(=O)NCCO | O=C(O)[N-]C(=O)NCCO | 14.651 |
| acetyl | CC(=O)NC(=O)NCCO | CC(=O)[N-]C(=O)NCCO | 14.744 |
| 2-oxopropyl | CC(=O)CNC(=O)NCCO | CC(=O)C[N-]C(=O)NCCO | 15.030 |
| methoxymethyl | COCNC(=O)NCCO | COC[N-]C(=O)NCCO | 15.071 |
| ethyl | CCNC(=O)NCCO | CC[N-]C(=O)NCCO | 15.228 |
| H | NC(=O)NCCO | [NH-]C(=O)NCCO | 15.267 |